# Reaction thermochemistry, computed (isolated molecules, 298.15 K, machine-learned potential, ±2 kJ/mol)

reaction	type	reaction enthalpy (kJ/mol)	ΔG (kJ/mol)	log10 K
NC(=O)C1CNCN1 + O = N + O=C(O)C1CNCN1	hydrolysis of the C(=O)-N bond	12	14	-2.4
NC(=O)C1CNCN1 + C = CC1CNCN1 + NC=O	exchange of groups with methane	47	36	-6.3